Conformers, computed (isolated molecules, atoms numbered as in the SMILES, hydrogens last, ±0.1 kcal/mol)

ON[C@@H](O)O/N=C\c1ccc(C(F)(F)F)c(Cl)c1

conformer: shape | relative energy (kcal/mol)
- 1: H19-O1-N2-C3 116°; O1-N2-C3-O4 164°; N2-C3-O4-H22 68°; N2-C3-O5-N6 -71°; C3-O5-N6-C7 173° | 0.00
- 2: H19-O1-N2-C3 -111°; O1-N2-C3-O4 -43°; N2-C3-O4-H22 42°; N2-C3-O5-N6 76°; C3-O5-N6-C7 -171°; hydrogen bond O4-H···O1 2.09 Å | 0.61
- 3: H19-O1-N2-C3 -115°; O1-N2-C3-O4 -44°; N2-C3-O4-H22 47°; N2-C3-O5-N6 166°; C3-O5-N6-C7 172°; hydrogen bond O4-H···O1 2.14 Å | 0.64
- 4: H19-O1-N2-C3 -111°; O1-N2-C3-O4 -43°; N2-C3-O4-H22 41°; N2-C3-O5-N6 75°; C3-O5-N6-C7 -172°; hydrogen bond O4-H···O1 2.08 Å | 0.65
- 5: H19-O1-N2-C3 -125°; O1-N2-C3-O4 -177°; N2-C3-O4-H22 172°; N2-C3-O5-N6 -180°; C3-O5-N6-C7 -178° | 0.98

ON[C@@H](O[C@@]12CCCN[C@@]13NCCC[C@@H]3C2)c1ncsn1

- 1: H22-O1-N2-C3 124°; O1-N2-C3-O4 85°; N2-C3-O4-C5 -64°; C3-O4-C5-C6 -50°; N2-C3-C17-N18 -59°; O4 on C5 equatorial; C16 on C5 axial; N11 on C10 axial; C15 on C10 axial; N9 on C10 axial; C5 on C10 equatorial; C16 on C15 equatorial; hydrogen bond N2-H···N11 2.09 Å | 0.00
- 2: H22-O1-N2-C3 -101°; O1-N2-C3-O4 102°; N2-C3-O4-C5 -84°; C3-O4-C5-C6 -48°; N2-C3-C17-N18 36°; hydrogen bond O1-H···N11 1.86 Å; hydrogen bond N2-H···N18 2.19 Å | 0.87
- 3: H22-O1-N2-C3 -84°; O1-N2-C3-O4 -48°; N2-C3-O4-C5 -99°; C3-O4-C5-C6 -60°; N2-C3-C17-N18 -25°; hydrogen bond O1-H···N18 2.16 Å; hydrogen bond N2-H···N11 2.03 Å | 3.91
- 4: H22-O1-N2-C3 -41°; O1-N2-C3-O4 48°; N2-C3-O4-C5 83°; C3-O4-C5-C6 -53°; N2-C3-C17-N18 122°; O4 on C5 equatorial; C16 on C5 axial; N11 on C10 axial; C15 on C10 axial; N9 on C10 axial; C5 on C10 equatorial; C16 on C15 equatorial; hydrogen bond O1-H···O4 2.14 Å | 5.36
- 5: H22-O1-N2-C3 66°; O1-N2-C3-O4 174°; N2-C3-O4-C5 -66°; C3-O4-C5-C6 104°; N2-C3-C17-N18 13°; hydrogen bond O1-H···N18 2.05 Å | 5.42

ON[C@@H](O[C@@]12CCCN[C@@]13NCCC[C@H]3C2)c1ncsn1

- 1: H22-O1-N2-C3 -48°; O1-N2-C3-O4 55°; N2-C3-O4-C5 -148°; C3-O4-C5-C6 -63°; N2-C3-C17-N18 110°; hydrogen bond O1-H···O4 2.14 Å | 0.00
- 2: H22-O1-N2-C3 -122°; O1-N2-C3-O4 -175°; N2-C3-O4-C5 -93°; C3-O4-C5-C6 162°; N2-C3-C17-N18 -35° | 0.32
- 3: H22-O1-N2-C3 -95°; O1-N2-C3-O4 95°; N2-C3-O4-C5 -96°; C3-O4-C5-C6 -40°; N2-C3-C17-N18 -174°; hydrogen bond O1-H···N11 1.86 Å; hydrogen bond N11-H···O4 2.29 Å | 0.74
- 4: H22-O1-N2-C3 125°; O1-N2-C3-O4 64°; N2-C3-O4-C5 -122°; C3-O4-C5-C6 152°; N2-C3-C17-N18 81° | 1.16
- 5: H22-O1-N2-C3 128°; O1-N2-C3-O4 59°; N2-C3-O4-C5 79°; C3-O4-C5-C6 130°; N2-C3-C17-N18 -2°; hydrogen bond N2-H···N11 2.29 Å; hydrogen bond N11-H···O1 2.26 Å | 1.31

ON[C@@H](O[C@@]12CCCN[C@]13NCCC[C@H]3C2)c1ncsn1

- 1: H22-O1-N2-C3 125°; O1-N2-C3-O4 66°; N2-C3-O4-C5 -123°; C3-O4-C5-C6 88°; N2-C3-C17-N18 121° | 0.00
- 2: H22-O1-N2-C3 125°; O1-N2-C3-O4 66°; N2-C3-O4-C5 -127°; C3-O4-C5-C6 88°; N2-C3-C17-N18 110° | 1.04
- 3: H22-O1-N2-C3 -122°; O1-N2-C3-O4 -170°; N2-C3-O4-C5 -98°; C3-O4-C5-C6 176°; N2-C3-C17-N18 -45° | 2.31
- 4: H22-O1-N2-C3 126°; O1-N2-C3-O4 59°; N2-C3-O4-C5 -174°; C3-O4-C5-C6 58°; N2-C3-C17-N18 -47° | 2.77
- 5: H22-O1-N2-C3 -48°; O1-N2-C3-O4 57°; N2-C3-O4-C5 -174°; C3-O4-C5-C6 59°; N2-C3-C17-N18 -45°; hydrogen bond O1-H···O4 2.17 Å | 3.45

ON[C@@H](Oc1cnon1)C1CCCCC1

- 1: H16-O1-N2-C3 -125°; O1-N2-C3-O4 -56°; N2-C3-O4-C5 -66°; C3-O4-C5-C6 179°; N2-C3-C10-C11 175°; C3 on C10 equatorial | 0.00
- 2: H16-O1-N2-C3 -87°; O1-N2-C3-O4 116°; N2-C3-O4-C5 -59°; C3-O4-C5-C6 -177°; N2-C3-C10-C11 -57°; C3 on C10 equatorial; hydrogen bond O1-H···N9 2.11 Å | 2.59
- 3: H16-O1-N2-C3 -116°; O1-N2-C3-O4 81°; N2-C3-O4-C5 -158°; C3-O4-C5-C6 176°; N2-C3-C10-C11 73°; C3 on C10 equatorial | 2.63
- 4: H16-O1-N2-C3 124°; O1-N2-C3-O4 169°; N2-C3-O4-C5 -77°; C3-O4-C5-C6 -173°; N2-C3-C10-C11 173°; C3 on C10 equatorial | 3.66
- 5: H16-O1-N2-C3 131°; O1-N2-C3-O4 64°; N2-C3-O4-C5 -111°; C3-O4-C5-C6 41°; N2-C3-C10-C11 175°; C3 on C10 equatorial | 3.70

ON[C@@]1(B(O)O)CCCCCCO1

- 1: H14-O1-N2-C3 45°; O1-N2-C3-B4 68°; N2-C3-B4-O5 148°; C3-B4-O5-H16 -179°; C3-B4-O6-H17 2°; hydrogen bond O1-H···O13 2.03 Å; hydrogen bond O6-H···O1 1.92 Å | 0.00
- 2: H14-O1-N2-C3 45°; O1-N2-C3-B4 59°; N2-C3-B4-O5 -119°; C3-B4-O5-H16 1°; C3-B4-O6-H17 -180°; hydrogen bond O1-H···O13 2.20 Å; hydrogen bond O5-H···O13 2.07 Å | 1.83
- 3: H14-O1-N2-C3 -131°; O1-N2-C3-B4 56°; N2-C3-B4-O5 -56°; C3-B4-O5-H16 7°; C3-B4-O6-H17 177°; hydrogen bond O5-H···O1 2.00 Å | 2.61
- 4: H14-O1-N2-C3 -133°; O1-N2-C3-B4 58°; N2-C3-B4-O5 126°; C3-B4-O5-H16 178°; C3-B4-O6-H17 7°; hydrogen bond O6-H···O1 2.01 Å | 3.84
- 5: H14-O1-N2-C3 124°; O1-N2-C3-B4 180°; N2-C3-B4-O5 121°; C3-B4-O5-H16 -179°; C3-B4-O6-H17 178° | 10.97